Calculated positions (nm) and forces (kJ/mol/nm, ±9), a distorted molecule. Atoms in the order of the SMILES, hydrogens last

**O=C(/C=C(\O)C1CC1)C[N+](=O)[O-]**

Energy above the relaxed shape: 176.9 kJ/mol

atom	x (nm)	y (nm)	z (nm)	Fx (kJ/mol/nm)	Fy (kJ/mol/nm)	Fz (kJ/mol/nm)
O1	-0.1253	-0.1798	-0.0243	-568	-363	-366
C2	-0.0604	-0.1355	0.0686	697	-435	-284
C3	0.0171	-0.0129	0.0548	499	-4491	10619
C4	0.0192	0.0594	-0.0451	428	3779	-7458
O5	-0.0390	0.0200	-0.1624	294	998	301
C6	0.0976	0.1824	-0.0533	-3078	-994	-6592
C7	0.0444	0.2949	-0.1418	-3528	-784	-673
C8	0.1523	0.2223	-0.1993	1955	-533	1490
C9	-0.0553	-0.2171	0.2005	1449	-174	-1196
N10	-0.1443	-0.3386	0.1807	3515	-427	-293
O11	-0.2576	-0.3163	0.2123	-1245	-1150	-229
O12	-0.0858	-0.4440	0.1356	-2174	2489	1167
H13	0.0693	0.0191	0.1577	-999	-467	-2499
H14	-0.0873	-0.0632	-0.1473	20	-40	309
H15	0.1431	0.2148	0.0249	2975	1495	4524
H16	0.0482	0.3921	-0.1047	691	1380	507
H17	-0.0565	0.2798	-0.1894	1076	-135	608
H18	0.1385	0.1514	-0.2781	-290	-209	-100
H19	0.2516	0.2653	-0.1928	-66	-14	-170
H20	-0.0953	-0.1512	0.2748	-404	-128	729
H21	0.0504	-0.2478	0.2261	-1246	202	-393

Bond to hydrogen, length, relaxed length, force on H away from its neighbour:
C3–H13 0.1197 0.1078 -2708
O5–H14 0.0974 0.0992 72
C6–H15 0.0961 0.1078 5594
C7–H16 0.1041 0.1079 1494
C7–H17 0.1126 0.1079 -1203
C8–H18 0.1069 0.1078 250
C8–H19 0.1084 0.1079 -76
C9–H20 0.1071 0.1086 578
C9–H21 0.1130 0.1087 -1309